Proton affinities of CCc1cccnc1C(=O)O (computed, isolated molecules, 298.15 K, ±2 kJ/mol):

ion formed            atom  proton affinity (kJ/mol)
CCc1ccc[nH+]c1C(=O)O  N     926
CCc1cccnc1C(O)=[OH+]  O     858